Enthalpies of isomers of C4H6BrFO (computed, gas phase, 298.15 K, ±0.7 kJ/mol)

isomer: ΔH relative to the lowest isomer listed (kJ/mol)
F[C@H]1C[C@H](Br)CO1: 0.0
F[C@H]1C[C@@H](Br)CO1: 2.6